Bond lengths and angles (computed, gas phase, atoms numbered as in the SMILES, hydrogens last)

N[C@](O)(Br)CBr:

bond	length (Å)
N1-C2	1.406
C2-O3	1.363
C2-Br4	2.062
C2-C5	1.522
C5-Br6	1.931
N1-H7	1.011
N1-H8	1.009
O3-H9	0.965
C5-H10	1.086
C5-H11	1.084

angle	value (degrees)
N1-C2-O3	107.7
N1-C2-Br4	110.8
N1-C2-C5	109.8
O3-C2-Br4	108.3
O3-C2-C5	114.2
Br4-C2-C5	106.1
C2-C5-Br6	112.2

N[C@](O)(Br)C[C@H]1CO1:

bond	length (Å)
N1-C2	1.407
C2-O3	1.372
C2-Br4	2.078
C2-C5	1.515
C5-C6	1.499
C6-C7	1.460
C7-O8	1.431
O8-C6	1.439
N1-H9	1.010
N1-H10	1.012
O3-H11	0.961
C5-H12	1.089
C5-H13	1.092
C6-H14	1.082
C7-H15	1.081
C7-H16	1.083

angle	value (degrees)
N1-C2-O3	113.4
N1-C2-Br4	109.7
N1-C2-C5	112.8
O3-C2-Br4	105.5
O3-C2-C5	108.0
Br4-C2-C5	107.0
C2-C5-C6	114.7
C5-C6-C7	120.6
C5-C6-O8	115.6
C7-C6-O8	59.1
C6-C7-O8	59.7
C7-O8-C6	61.2

N[C@](O)(Br)C[C@@H]1CO1:

bond	length (Å)
N1-C2	1.399
C2-O3	1.355
C2-Br4	2.118
C2-C5	1.520
C5-C6	1.503
C6-C7	1.461
C7-O8	1.433
O8-C6	1.443
N1-H9	1.011
N1-H10	1.009
O3-H11	0.969
C5-H12	1.092
C5-H13	1.089
C6-H14	1.081
C7-H15	1.082
C7-H16	1.081

angle	value (degrees)
N1-C2-O3	108.7
N1-C2-Br4	109.0
N1-C2-C5	112.6
O3-C2-Br4	107.6
O3-C2-C5	114.3
Br4-C2-C5	104.4
C2-C5-C6	113.6
C5-C6-C7	120.9
C5-C6-O8	114.9
C7-C6-O8	59.1
C6-C7-O8	59.8
C7-O8-C6	61.1